Bond lengths and angles (calculated, gas phase, atoms numbered as in the SMILES, hydrogens last)

O=C(O)O/N=C/c1nnn[nH]1:

bond: length (Å)
O1=C2: 1.189
C2-O3: 1.333
C2-O4: 1.361
O4-N5: 1.397
N5=C6: 1.276
C6-C7: 1.450
C7:N8: 1.315
N8:N9: 1.359
N9:N10: 1.291
N10:N11: 1.340
N11:C7: 1.340

angle: value (degrees)
O1-C2-O3: 127.3
O1-C2-O4: 127.4
O3-C2-O4: 105.4
C2-O4-N5: 111.1
O4-N5-C6: 109.3
N5-C6-C7: 116.9
C6-C7-N8: 125.8
C6-C7-N11: 125.7
N8-C7-N11: 108.6
C7-N8-N9: 105.5
N8-N9-N10: 111.0
N9-N10-N11: 106.4
N10-N11-C7: 108.5

O=C(O)O/N=C\c1nnn[nH]1:

bond: length (Å)
O1=C2: 1.184
C2-O3: 1.317
C2-O4: 1.394
O4-N5: 1.401
N5=C6: 1.278
C6-C7: 1.449
C7:N8: 1.320
N8:N9: 1.350
N9:N10: 1.296
N10:N11: 1.334
N11:C7: 1.343

angle: value (degrees)
O1-C2-O3: 127.1
O1-C2-O4: 117.9
O3-C2-O4: 115.0
C2-O4-N5: 113.3
O4-N5-C6: 111.3
N5-C6-C7: 128.1
C6-C7-N8: 122.5
C6-C7-N11: 129.3
N8-C7-N11: 108.1
C7-N8-N9: 105.9
N8-N9-N10: 110.9
N9-N10-N11: 106.5
N10-N11-C7: 108.6